## Calculated enthalpies of homolysis (gas phase, 298.15 K, some bonds left out, from a machine-learned potential, ±0.02 eV)

### CSCOC(=O)C(N)[N+](=O)[O-]

bond,radicals formed,enthalpy of homolysis (eV)
N-H,CSCOC(=O)C([NH])[N+](=O)[O-] + hydrogen atom ([H]),4.564
C-O,CSC[O] + NC([C]=O)[N+](=O)[O-],4.303
C-H,[CH2]SCOC(=O)C(N)[N+](=O)[O-] + hydrogen atom ([H]),4.153
C-H,CS[CH]OC(=O)C(N)[N+](=O)[O-] + hydrogen atom ([H]),4.123
C-N,CSCOC(=O)[CH][N+](=O)[O-] + amino radical ([NH2]),3.931
C-O,[CH2]SC + NC(C([O])=O)[N+](=O)[O-],3.694
C-H,CSCOC(=O)[C](N)[N+](=O)[O-] + hydrogen atom ([H]),3.508
C-S,methyl radical ([CH3]) + NC(C(=O)OC[S])[N+](=O)[O-],3.234
C-C,CSCO[C]=O + N[CH][N+](=O)[O-],3.193
C-S,C[S] + [CH2]OC(=O)C(N)[N+](=O)[O-],3.160
C-N,CSCOC(=O)[CH]N + O=[N+][O-],1.817

### CSCOC(=O)C(N)c1ccccc1

bond,radicals formed,enthalpy of homolysis (eV)
C-H,CSCOC(=O)C(N)c1cc[c]cc1 + hydrogen atom ([H]),4.901
C-H,CSCOC(=O)C(N)c1[c]cccc1 + hydrogen atom ([H]),4.892
C-H,CSCOC(=O)C(N)c1c[c]ccc1 + hydrogen atom ([H]),4.892
N-H,CSCOC(=O)C([NH])c1ccccc1 + hydrogen atom ([H]),4.415
C-O,CSC[O] + NC([C]=O)c1ccccc1,4.271
C-H,[CH2]SCOC(=O)C(N)c1ccccc1 + hydrogen atom ([H]),4.181
C-H,CS[CH]OC(=O)C(N)c1ccccc1 + hydrogen atom ([H]),4.138
C-C,CSCOC(=O)[CH]N + phenyl radical ([c]1ccccc1),3.650
C-O,[CH2]SC + NC(C([O])=O)c1ccccc1,3.575
C-H,CSCOC(=O)[C](N)c1ccccc1 + hydrogen atom ([H]),3.293
C-C,CSCO[C]=O + N[CH]c1ccccc1,3.242
C-S,methyl radical ([CH3]) + NC(C(=O)OC[S])c1ccccc1,3.239
C-S,C[S] + [CH2]OC(=O)C(N)c1ccccc1,3.188
C-N,CSCOC(=O)[CH]c1ccccc1 + amino radical ([NH2]),3.116

### N#CC(N)C(=O)OCBr

bond,radicals formed,enthalpy of homolysis (eV)
N-H,N#CC([NH])C(=O)OCBr + hydrogen atom ([H]),4.483
C-H,N#CC(N)C(=O)O[CH]Br + hydrogen atom ([H]),4.338
C-O,N#CC(N)[C]=O + [O]CBr,4.175
C-C,[C]#N + N[CH]C(=O)OCBr,4.035
C-N,N#C[CH]C(=O)OCBr + amino radical ([NH2]),3.241
C-C,N#C[CH]N + O=[C]OCBr,3.163
C-H,N#C[C](N)C(=O)OCBr + hydrogen atom ([H]),3.150
C-Br,[CH2]OC(=O)C(N)C#N + bromine atom ([Br]),2.935